Geometry, computed (gas phase, Å, at the energy minimum)

40
C12H21NO5S
C 1.2632 -3.1825 -2.5118
H -0.7973 2.0973 0.0938
O -2.7749 -0.8958 2.2566
H -4.1103 0.8863 0.5710
C 1.8855 3.0972 0.6040
H -2.2222 -2.4499 -1.2594
H 1.6305 3.2218 1.6550
H 1.5888 -4.2062 -2.3702
H 1.9607 -0.8916 0.0827
H 1.7372 1.9916 -1.7919
O 0.5754 -2.8296 -1.3052
H 0.6504 1.2636 1.7230
C 0.9045 0.8921 0.7349
H 2.1157 -2.5254 -2.6642
H 2.5093 0.4669 -1.3474
H -0.1354 1.0964 -1.2088
C -0.3748 1.1219 -0.1500
H 3.4161 1.9744 -1.2366
H 2.8232 3.6176 0.4116
H -3.0093 2.2858 0.7882
H 1.1062 3.5805 -0.0046
H -0.2425 -1.4894 2.1255
C -2.1316 -1.8320 -0.3694
O -2.4345 -0.4264 -0.6805
C 2.4372 1.5199 -1.0880
C -0.6927 -1.3893 0.0163
H -2.7466 -2.1964 0.4457
H -3.9560 1.6820 2.1732
C -1.3226 -0.0116 0.1382
O -1.3032 1.0450 2.6684
O 0.1725 -0.8333 -2.2314
C 0.2610 -1.6336 1.1706
H 0.5954 -3.1027 -3.3653
S -2.1603 0.3123 1.7773
C 0.0685 -1.5847 -1.2981
C -3.4477 1.4068 1.2516
H 2.0497 -0.5602 1.7893
C 1.3654 -0.5752 0.9426
N 2.0519 1.6874 0.3023
H 0.6938 -2.6307 1.1607
SMILES: COC(=O)[C@@]12CC[C@@H](N(C)C)C[C@@]1(S(C)(=O)=O)OC2

40
C12H21NO5S
C -0.1961 -2.0816 1.6196
H -2.2335 -0.2945 1.6296
H -0.8619 3.1489 1.3758
H 2.2975 -0.9459 -2.8951
H -2.5171 -1.7025 -0.7143
C 2.0489 -1.9392 -2.5330
H -2.5083 0.4939 -0.7112
O -0.7778 -3.0526 2.0258
H 1.1649 -2.3358 -3.0194
H -2.3252 1.8306 0.3893
C 0.2806 -0.8336 -0.6722
C -1.3680 0.0259 1.0460
H -0.9318 1.4967 -1.9505
H -0.7973 4.8563 -1.0791
H -2.1629 3.8038 -0.6869
C -1.1847 3.8446 -1.1902
C 0.0383 3.2049 0.7457
C 0.6306 0.6255 -0.8060
H -1.3196 -3.0346 -0.5868
H -0.6770 0.5160 1.7348
C 1.5248 -2.3944 3.1618
C -1.7921 0.9898 -0.0560
H 0.7864 2.5304 1.1565
O 0.9194 -1.5764 2.1524
H 1.2636 0.8014 -1.6760
H -1.3355 3.6484 -2.2504
O 2.8869 -1.2032 -0.1818
C -0.6123 1.5159 -0.9087
H 1.7467 -3.3743 2.7477
C -0.6805 -1.2221 0.4831
C -1.4651 -1.9575 -0.6033
H 0.4294 4.2183 0.8182
H 2.4363 -1.8802 3.4416
S 1.7751 -1.8759 -0.7883
O 1.4059 -3.1962 -0.3535
H 1.2317 0.8802 0.0673
O -0.6560 -1.3282 -1.6402
H 0.8573 -2.4988 4.0128
H 2.8986 -2.6076 -2.6539
N -0.2201 2.9036 -0.6511
SMILES: COC(=O)[C@@]12CC[C@@H](N(C)C)C[C@]1(S(C)(=O)=O)OC2